Conformers (computed, gas phase, atoms numbered as in the SMILES, hydrogens last, ±0.4 kJ/mol)

c1nnc(O[C@@H]2CC[C@@]34NCN[C@H]3NCC[C@@H]24)o1

conformer  shape                                                                                                                  ΔE (kJ/mol)
1          N3-C4-O5-C6 -1°; C4-O5-C6-C7 -169°; C8 on C9 axial; N10 on C9 equatorial; N12 on C13 equatorial; C6 on C17 equatorial  0.0
2          N3-C4-O5-C6 3°; C4-O5-C6-C7 -173°; C8 on C9 axial; N10 on C9 equatorial; N12 on C13 equatorial; C6 on C17 equatorial   4.4
3          N3-C4-O5-C6 -1°; C4-O5-C6-C7 -78°; C8 on C9 axial; N10 on C9 equatorial; N12 on C13 equatorial; C6 on C17 equatorial   8.7
4          N3-C4-O5-C6 -3°; C4-O5-C6-C7 -74°; C8 on C9 axial; N10 on C9 equatorial; N12 on C13 equatorial; C6 on C17 equatorial   9.4
5          N3-C4-O5-C6 -1°; C4-O5-C6-C7 -169°; C8 on C9 axial; N10 on C9 equatorial; N12 on C13 equatorial; C6 on C17 equatorial  9.4

c1nnc(O[C@@H]2CC[C@@]34NCN[C@H]3NCC[C@H]24)o1

conformer  shape                               ΔE (kJ/mol)
1          N3-C4-O5-C6 -2°; C4-O5-C6-C7 -165°  0.0
2          N3-C4-O5-C6 -1°; C4-O5-C6-C7 -74°   0.8
3          N3-C4-O5-C6 4°; C4-O5-C6-C7 -171°   0.8
4          N3-C4-O5-C6 4°; C4-O5-C6-C7 -173°   2.9
5          N3-C4-O5-C6 1°; C4-O5-C6-C7 -78°    4.8